Computed positions (Å), a relaxed molecule. Atoms in no particular order

atom,x (Å),y (Å),z (Å)
H1,2.430,0.289,1.465
C2,-1.633,2.324,1.042
H3,2.406,-2.170,-2.347
C4,-0.312,2.140,0.660
H5,0.160,-2.158,-3.376
S6,2.025,-2.086,0.555
H7,0.128,-2.819,-1.741
C8,-0.771,-0.898,-1.920
H9,-1.865,-0.141,3.356
H10,2.384,1.871,0.641
O11,1.881,0.326,-0.536
C12,-2.196,1.501,2.013
C13,-0.107,0.314,2.214
H14,1.882,-0.516,-2.723
H15,-1.606,-1.974,-0.316
H16,-3.224,1.643,2.314
C17,0.459,1.132,1.239
C18,0.262,-1.905,-2.319
C19,1.694,-1.386,-2.095
H20,-2.223,3.108,0.588
C21,-1.431,0.499,2.600
H22,-0.784,0.035,-2.475
H23,-2.317,-0.294,-0.619
H24,0.128,2.777,-0.098
C25,1.887,-0.999,-0.656
C26,1.871,0.923,0.782
H27,0.486,-0.473,2.656
C28,-1.613,-1.064,-0.902

SMILES: C=CCCC(=S)OCc1ccccc1